Calculated enthalpies of homolysis of O=S(=O)(Nc1ccccc1NO)C1CC1C(F)(F)F (isolated molecules, 298.15 K, ±0.7 kcal/mol)

bond: radicals formed | enthalpy of homolysis (kcal/mol)
C-F: O=S(=O)(Nc1ccccc1NO)C1CC1[C](F)F + fluorine atom, [F] | 125.9
C-H: O=S(=O)(Nc1ccc[c]c1NO)C1CC1C(F)(F)F + hydrogen atom, [H] | 114.5
C-H: O=S(=O)(Nc1c[c]ccc1NO)C1CC1C(F)(F)F + hydrogen atom, [H] | 114.1
C-H: O=S(=O)(Nc1[c]cccc1NO)C1CC1C(F)(F)F + hydrogen atom, [H] | 113.3
C-H: O=S(=O)(Nc1cc[c]cc1NO)C1CC1C(F)(F)F + hydrogen atom, [H] | 112.8
C-H: O=S(=O)(Nc1ccccc1NO)C1C[C]1C(F)(F)F + hydrogen atom, [H] | 112.4
C-H: O=S(=O)(Nc1ccccc1NO)C1[CH]C1C(F)(F)F + hydrogen atom, [H] | 111.2
C-H: O=S(=O)(Nc1ccccc1NO)[C]1CC1C(F)(F)F + hydrogen atom, [H] | 110.4
C-C: O=S(=O)(Nc1ccccc1NO)C1[CH]C1 + F[C](F)F | 108.3
C-N: [NH]S(=O)(=O)C1CC1C(F)(F)F + ONc1[c]cccc1 | 106.0
N-H: O=S(=O)([N]c1ccccc1NO)C1CC1C(F)(F)F + hydrogen atom, [H] | 87.8
C-N: O=S(=O)(Nc1[c]cccc1)C1CC1C(F)(F)F + [NH]O | 86.6
C-S: O=[S](=O)Nc1ccccc1NO + FC(F)(F)C1[CH]C1 | 83.1
N-H: O=S(=O)(Nc1ccccc1[N]O)C1CC1C(F)(F)F + hydrogen atom, [H] | 72.3
O-H: [O]Nc1ccccc1NS(=O)(=O)C1CC1C(F)(F)F + hydrogen atom, [H] | 70.6
N-S: O=[S](=O)C1CC1C(F)(F)F + [NH]c1ccccc1NO | 59.7
N-O: [NH]c1ccccc1NS(=O)(=O)C1CC1C(F)(F)F + hydroxyl radical, [OH] | 45.5